# Electron affinities of radicals, calculated (isolated molecules, 298.15 K, ±0.02 eV)

{"radical": "CSC(=O)[CH][SiH3]", "anion": "CSC(=O)[CH-][SiH3]", "electron_affinity_ev": 2.583}
{"radical": "[C]#CCC=CCO", "anion": "[C-]#CCC=CCO", "electron_affinity_ev": 3.094}
{"radical": "C#CCC=CC[O]", "anion": "C#CCC=CC[O-]", "electron_affinity_ev": 2.022}
{"radical": "[NH]C=CS", "anion": "[NH-]C=CS", "electron_affinity_ev": 1.383}
{"radical": "NC=C[S]", "anion": "NC=C[S-]", "electron_affinity_ev": 1.668}
{"radical": "CC([NH])CS(C)(=O)=O", "anion": "CC([NH-])CS(C)(=O)=O", "electron_affinity_ev": 1.677}
{"radical": "CC(N)[CH]S(C)(=O)=O", "anion": "CC(N)[CH-]S(C)(=O)=O", "electron_affinity_ev": 2.087}
{"radical": "[CH2]S(=O)(=O)CC(C)N", "anion": "[CH2-]S(=O)(=O)CC(C)N", "electron_affinity_ev": 2.344}
{"radical": "[NH]CCCCC(F)(F)F", "anion": "[NH-]CCCCC(F)(F)F", "electron_affinity_ev": 1.060}
{"radical": "COC(O)([S])CCN", "anion": "COC(O)([S-])CCN", "electron_affinity_ev": 2.623}